Binding of pairs of molecules (calculated, isolated molecules, best geometry found, against the relaxed molecules far apart, machine-learned potential, ±0.004 eV):

pair,interaction energy (eV),closest contact
Cl with CBr,-0.149,H···Br 2.54 Å
NC=O with CCl,-0.176,O···H 2.31 Å
N/C=C/CF with CSC,-0.232,H···H 2.54 Å
[Br-] with O=C=O,-0.267,Br···C 3.17 Å
N#CCN=C=N with Fc1ccccc1,-0.298,H···C 2.62 Å
NCC[C@@H](N)O with CO,-0.357,N···H 1.92 Å
O=C(S)CCF with CNC,-0.362,H···N 1.89 Å
CSC with O=c1cc[nH]c(=O)[nH]1,-0.415,S···H 2.31 Å

7
Cl and CBr, interaction energy -0.149 eV
Cl 1.401 0.082 2.476
H 1.573 -0.307 1.265
C -0.763 0.131 -0.703
Br 0.916 -0.730 -1.154
H -0.721 0.396 0.346
H -1.553 -0.581 -0.901
H -0.853 1.009 -1.330

11
NC=O and CCl, interaction energy -0.176 eV
N 1.295 0.925 2.159
C 0.538 0.440 1.150
O -0.148 -0.558 1.229
H 1.314 0.440 3.037
H 1.851 1.748 2.034
H 0.600 1.041 0.233
C -1.170 -0.935 -1.918
Cl -0.264 0.507 -2.460
H -0.768 -1.793 -2.443
H -1.034 -1.030 -0.847
H -2.212 -0.785 -2.173

20
N/C=C/CF and CSC, interaction energy -0.232 eV
N 1.357 1.028 0.027
C 1.811 -0.270 0.171
C 1.260 -1.358 -0.383
C 1.742 -2.718 -0.060
F 0.816 -3.399 0.747
H 0.676 1.166 -0.707
H 2.062 1.742 0.062
H 2.654 -0.379 0.845
H 0.424 -1.257 -1.065
H 2.680 -2.680 0.494
H 1.872 -3.334 -0.948
C -1.971 -0.065 0.332
S -1.904 1.043 -1.086
C -1.884 2.604 -0.189
H -1.082 0.053 0.949
H -2.007 -1.084 -0.045
H -2.867 0.130 0.917
H -1.826 3.405 -0.922
H -2.796 2.719 0.392
H -1.019 2.651 0.470